**Reaction thermochemistry (computed, isolated molecules, 298.15 K, from a machine-learned potential, ±0.03 eV)**

| reaction | reaction enthalpy (eV) | Gibbs energy of reaction (eV) |
| --- | --- | --- |
| O=C(O)c1cncc(Br)c1 + nitric acid (O[N+](=O)[O-]) ⇌ O=C(O)c1cncc(Br)c1[N+](=O)[O-] + water (O) | -0.774 | -0.707 |
| O=C(O)c1cncc(Br)c1 + hydrogen chloride (Cl) ⇌ O=C(O)c1cncc(Cl)c1 + hydrogen bromide (Br) | 0.049 | 0.049 |
| O=C(O)c1cncc(Br)c1 ⇌ 3-bromopyridine (Brc1cccnc1) + carbon dioxide (O=C=O) | -0.241 | -0.702 |
| O=C(O)c1cncc(Br)c1 + chlorine (ClCl) ⇌ O=C(O)c1cncc(Br)c1Cl + hydrogen chloride (Cl) | -0.967 | -0.938 |